## Conformers, computed (isolated molecules, atoms numbered as in the SMILES, hydrogens last, machine-learned potential, ±0.4 kJ/mol)

### Cc1ccc(/C=C\C=C\c2ccccc2)cc1

conformer: shape | ΔE (kJ/mol)
1: C4-C5-C6-C7 40°; C6-C7-C8-C9 -176°; C8-C9-C10-C11 -6° | 0.0
2: C4-C5-C6-C7 -40°; C6-C7-C8-C9 175°; C8-C9-C10-C11 -174° | 0.0
3: C4-C5-C6-C7 -49°; C6-C7-C8-C9 -32°; C8-C9-C10-C11 -158° | 18.6

### c1cc(C2CC2)c(C2CC2)cn1

1: C2-C3-C4-C5 36°; C3-C7-C8-C9 -75° | 0.0
2: C2-C3-C4-C5 -16°; C3-C7-C8-C9 -76° | 2.9